Bond dissociation enthalpy by substituent, computed (gas phase, 298.15 K, from a machine-learned potential, ±2 kJ/mol)

| substituent | molecule | product | bond dissociation enthalpy (kJ/mol) |
| --- | --- | --- | --- |
| cyclopropyl | Fc1cccc(C2CC2)n1 | Fc1c[c]cc(C2CC2)n1 + [H] | 463.5 |
| methoxy | COc1cccc(F)n1 | COc1c[c]cc(F)n1 + [H] | 473.2 |
| carbamoyl | NC(=O)c1cccc(F)n1 | NC(=O)c1c[c]cc(F)n1 + [H] | 473.3 |
| formyl | O=Cc1cccc(F)n1 | O=Cc1c[c]cc(F)n1 + [H] | 473.4 |
| bromo | Fc1cccc(Br)n1 | Fc1c[c]cc(Br)n1 + [H] | 473.6 |
| methoxycarbonyl | COC(=O)c1cccc(F)n1 | COC(=O)c1c[c]cc(F)n1 + [H] | 473.9 |
| fluoro | Fc1cccc(F)n1 | Fc1c[c]cc(F)n1 + [H] | 475.7 |
| cyano | N#Cc1cccc(F)n1 | N#Cc1c[c]cc(F)n1 + [H] | 476.3 |

| substituent | molecule | product | bond dissociation enthalpy (kJ/mol) |
| --- | --- | --- | --- |
| amino | CCc1ncccc1N | CCc1nc[c]cc1N + [H] | 472.9 |
| ethyl | CCc1cccnc1CC | CCc1c[c]cnc1CC + [H] | 473.3 |
| benzyl | CCc1ncccc1Cc1ccccc1 | CCc1nc[c]cc1Cc1ccccc1 + [H] | 473.6 |
| vinyl | C=Cc1cccnc1CC | C=Cc1c[c]cnc1CC + [H] | 473.8 |
| fluoro | CCc1ncccc1F | CCc1nc[c]cc1F + [H] | 474.3 |
| acetoxy | CCc1ncccc1OC(C)=O | CCc1nc[c]cc1OC(C)=O + [H] | 474.4 |
| H | CCc1ccccn1 (2-ethylpyridine) | CCc1cc[c]cn1 + [H] | 474.8 |
| nitro | CCc1ncccc1[N+](=O)[O-] | CCc1nc[c]cc1[N+](=O)[O-] + [H] | 478.0 |